Geometry and vibrations of FC(F)(F)c1ccc([C@H]2C=C[C@H](Cl)C=C2)cc1, C13H10ClF3, calculated (gas phase, Å, at the energy minimum):

Harmonic vibrations (cm^-1): 6, 22, 26, 51, 99, 120, 159, 217, 261, 267, 296, 392, 408, 411, 415, 425, 455, 534, 577, 584, 590, 613, 613, 646, 706, 749, 773, 784, 818, 855, 856, 876, 901, 934, 975, 986, 992, 992, 1003, 1027, 1038, 1091, 1125, 1126, 1178, 1186, 1204, 1205, 1216, 1222, 1233, 1263, 1338, 1343, 1356, 1359, 1375, 1414, 1440, 1451, 1556, 1630, 1667, 1682, 1726, 3008, 3083, 3166, 3167, 3180, 3182, 3191, 3192, 3210, 3211
Zero-point energy: 125.0 kcal/mol
Entropy at 298.15 K (vibrations below 60 cm^-1 counted as 60): 509.4 J/(mol K)
Rotational constants (GHz): 1.539, 0.144, 0.142

27
FC(F)(F)c1ccc([C@H]2C=C[C@H](Cl)C=C2)cc1 C13H10ClF3
H -1.0899 1.8999 0.9965
F 2.2365 -4.2568 1.1433
Cl -2.6832 3.4806 -3.0917
C -1.6842 2.0236 -2.6517
C -2.1074 0.8317 -0.5194
C -0.4035 2.4871 -2.0516
C 1.0433 -1.1125 2.3906
C -0.0275 2.1702 -0.8129
C -2.4876 1.1462 -1.7573
H 0.9187 2.5348 -0.4324
F 3.6621 -2.8584 1.9407
H 0.2216 3.1167 -2.6704
H 1.5805 -2.6273 -0.5932
C -0.0059 0.1292 0.6005
C 1.5067 -2.0439 1.4710
H -1.5128 1.5461 -3.6149
F 2.0532 -3.5686 3.1776
C 0.4678 -0.8142 -0.3119
H 0.2392 -0.6974 -1.3631
C 1.2215 -1.8963 0.1164
H -0.0757 0.6942 2.6673
H -2.7329 0.1849 0.0832
C -0.8319 1.3058 0.1126
H 1.2643 -1.2331 3.4411
C 0.2883 -0.0306 1.9511
H -3.4218 0.7736 -2.1555
C 2.3608 -3.1855 1.9338